# Geometry and vibrations (computed, isolated molecules, Å, at the energy minimum)

## CN(C)c1cc(-c2ccccc2)[nH]n1, C11H13N3

Vibrational wavenumbers, cm⁻¹: 36, 50, 83, 94, 161, 201, 214, 241, 279, 294, 377, 400, 409, 412, 464, 518, 549, 624, 628, 685, 704, 709, 715, 763, 788, 858, 931, 947, 979, 989, 1006, 1013, 1018, 1050, 1082, 1099, 1102, 1128, 1170, 1174, 1182, 1199, 1202, 1274, 1294, 1313, 1333, 1355, 1435, 1447, 1464, 1470, 1491, 1500, 1502, 1511, 1512, 1526, 1576, 1614, 1632, 1663, 2975, 2987, 3094, 3096, 3138, 3154, 3176, 3184, 3193, 3200, 3210, 3273, 3690
Zero-point energy: 591.0 kJ/mol
Entropy at 298.15 K (vibrations below 60 cm^-1 counted as 60): 464.6 J/(mol K)
Rotational constants (GHz): 2.271, 0.320, 0.289

27
C11H13N3
C 0.801 -1.478 -0.723
H -3.359 2.192 2.686
N 1.532 0.204 0.339
H -2.238 4.390 2.886
H -2.222 0.320 1.550
H 2.031 -4.076 -2.340
H 2.218 0.757 0.816
C -0.479 3.752 1.832
H -1.223 -2.689 -1.890
H -1.370 -0.928 -0.496
N 0.814 -2.679 -1.416
N 1.936 -0.901 -0.330
H -0.239 -3.867 -2.749
H 0.013 4.712 1.906
C 0.189 0.341 0.387
H 1.123 2.862 0.723
C 0.154 2.703 1.176
H 2.468 -2.393 -2.718
C -1.741 1.286 1.616
C -0.469 1.457 1.066
H 2.841 -3.066 -1.129
H -0.179 -2.157 -3.222
C -1.745 3.574 2.377
C 2.112 -3.070 -1.933
C -2.376 2.338 2.263
C -0.262 -2.847 -2.373
C -0.331 -0.735 -0.304

## BCOC(C)=O, C3H7BO2

Vibrational wavenumbers, cm⁻¹: 45, 56, 155, 191, 260, 364, 413, 556, 619, 645, 776, 932, 991, 1018, 1069, 1074, 1098, 1237, 1256, 1291, 1358, 1410, 1441, 1482, 1489, 1800, 2612, 2699, 3013, 3042, 3066, 3143, 3182
Zero-point energy: 261.9 kJ/mol
Entropy at 298.15 K (vibrations below 60 cm^-1 counted as 60): 358.2 J/(mol K)
Rotational constants (GHz): 8.851, 2.175, 1.784

13
C3H7BO2
H -0.019 1.292 -1.419
C -0.053 -2.334 0.313
C -0.492 -1.032 -0.288
H 1.570 2.205 1.119
H -0.381 -2.372 1.351
O 0.251 -0.011 0.178
H -0.500 -3.154 -0.237
O -1.395 -0.894 -1.072
H 1.031 -2.409 0.304
C -0.108 1.285 -0.328
B 0.741 2.420 0.297
H -1.173 1.472 -0.145
H 0.529 3.530 -0.074